# Heats of reaction, computed (gas phase, 298.15 K, machine-learned potential, ±3 kJ/mol)

| reaction | type | reaction enthalpy (kJ/mol) |
| --- | --- | --- |
| NCSSCCC(=O)O + hydrogen ([H][H]) -> NCS + O=C(O)CCS | cleavage of the disulfide with hydrogen | -15.3 |
| NCSSCCC(=O)O + chlorine (ClCl) -> NC(Cl)SSCCC(=O)O + hydrogen chloride (Cl) | chlorination of a saturated carbon | -124.9 |
| NCSSCCC(=O)O -> CCSSCN + carbon dioxide (O=C=O) | loss of carbon dioxide | -28.3 |
| NCSSCCC(=O)O + methanol (CO) -> COC(=O)CCSSCN + water (O) | esterification with methanol | -22.8 |